Calculated conformers of N#C/C=C/C=C\C1CC1 (isolated molecules, atoms numbered as in the SMILES, hydrogens last, ±0.4 kJ/mol):

| conformer | shape | relative energy (kJ/mol) |
| --- | --- | --- |
| 1 | C3-C4-C5-C6 -179°; C5-C6-C7-C8 -146° | 0.0 |
| 2 | C3-C4-C5-C6 38°; C5-C6-C7-C8 157° | 4.1 |
| 3 | C3-C4-C5-C6 180°; C5-C6-C7-C8 -35° | 4.1 |
| 4 | C3-C4-C5-C6 -60°; C5-C6-C7-C8 -10° | 28.0 |